**Calculated reaction enthalpies from bond strengths (isolated molecules, 298.15 K, bond dissociation enthalpies in kcal/mol, from a machine-learned potential, ±0.6 kcal/mol)**

CCNC(=O)c1cccc(CN)c1 + hydrogen peroxide, OO → CCNC(=O)c1cccc(CO)c1 + hydroxylamine, NO: ΔH -21.4 kcal/mol
  broken: C-N in CCNC(=O)c1cccc(CN)c1 73.7, O-O in hydrogen peroxide, OO 50.1
  formed: C-O in CCNC(=O)c1cccc(CO)c1 81.6, N-O in hydroxylamine, NO 63.6

CCNC(=O)c1cccc(Cl)c1 + chloromethane, CCl → methane, C + O=C(NCCCl)c1cccc(Cl)c1: ΔH -5.1 kcal/mol
  broken: H-C in CCNC(=O)c1cccc(Cl)c1 102.4, C-Cl in chloromethane, CCl 83.6
  formed: H-C in methane, C 104.7, C-Cl in O=C(NCCCl)c1cccc(Cl)c1 86.4